**Calculated conformers (gas phase, atoms numbered as in the SMILES, hydrogens last, from a machine-learned potential, ±0.4 kJ/mol)**

CC(=O)C/N=C\C(N)=O

conformer: shape, ΔE (kJ/mol)
1: C1-C2-C4-N5 -89°; C2-C4-N5-C6 -101°; N5-C6-C7-N8 52°; C6-C7-N8-H16 177°; hydrogen bond N8-H···O3 1.96 Å, 0.00
2: C1-C2-C4-N5 138°; C2-C4-N5-C6 97°; N5-C6-C7-N8 -61°; C6-C7-N8-H16 -1°; hydrogen bond N8-H···O3 1.99 Å, 0.21
3: C1-C2-C4-N5 111°; C2-C4-N5-C6 101°; N5-C6-C7-N8 -56°; C6-C7-N8-H16 1°; hydrogen bond N8-H···O3 1.95 Å, 0.30

C[Si](C)(C)/C=C/C(=O)CCc1ccccc1

1: C1-Si2-C5-C6 120°; C5-C6-C7-O8 180°; C6-C7-C9-C10 178°; C7-C9-C10-C11 -180°; C9-C10-C11-C12 82°, 0.00
2: C1-Si2-C5-C6 -2°; C5-C6-C7-O8 175°; C6-C7-C9-C10 -167°; C7-C9-C10-C11 74°; C9-C10-C11-C12 79°, 0.28
3: C1-Si2-C5-C6 119°; C5-C6-C7-O8 -178°; C6-C7-C9-C10 162°; C7-C9-C10-C11 -75°; C9-C10-C11-C12 93°, 0.31
4: C1-Si2-C5-C6 2°; C5-C6-C7-O8 3°; C6-C7-C9-C10 -179°; C7-C9-C10-C11 -180°; C9-C10-C11-C12 90°, 1.66
5: C1-Si2-C5-C6 0°; C5-C6-C7-O8 -180°; C6-C7-C9-C10 84°; C7-C9-C10-C11 -180°; C9-C10-C11-C12 98°, 3.36

C=C(/C=C/Cl)C(C)C

1: C1-C2-C3-C4 176°; C1-C2-C6-C7 104°, 0.00
2: C1-C2-C3-C4 41°; C1-C2-C6-C7 9°, 6.44
3: C1-C2-C3-C4 42°; C1-C2-C6-C7 115°, 6.85
4: C1-C2-C3-C4 180°; C1-C2-C6-C7 116°, 7.30

C=C(/C=C\Cl)C(C)C

1: C1-C2-C3-C4 46°; C1-C2-C6-C7 8°, 0.00
2: C1-C2-C3-C4 41°; C1-C2-C6-C7 114°, 0.65
3: C1-C2-C3-C4 34°; C1-C2-C6-C7 103°, 2.75